**Calculated geometry (gas phase, Å, at the energy minimum)**

CN(C)[C@@]1(B(O)O)CC[C@@H](CS[C@@]23CCN[C@@H]2CSC3)N1, C13H26BN3O2S2

Rotational constants (GHz): 0.510, 0.166, 0.152

47
CN(C)[C@@]1(B(O)O)CC[C@@H](CS[C@@]23CCN[C@@H]2CSC3)N1
H 1.7948 3.3501 -1.6186
C -0.7257 0.8337 -3.3152
H 0.1645 0.2994 -0.6061
H -2.9103 0.7089 1.2282
H 1.6655 -1.2277 1.3265
H 1.2451 2.4416 0.5982
H -1.5757 1.3417 -3.7696
H -1.6160 2.9457 -2.0912
H -1.8336 -2.9964 4.6322
O 2.4000 -0.7595 -3.1345
H -1.7117 -3.9766 3.1807
N 0.0499 1.8012 -2.5541
H -0.1185 0.4188 -4.1197
H 3.0155 2.3960 0.6601
C -0.4195 -2.1891 3.1828
C 1.6582 -0.1422 1.4209
H -0.0883 -1.8088 0.1236
H -0.2303 3.2321 -1.0445
C -1.7175 -2.9525 3.5503
H -4.1426 -0.5584 1.3889
H -0.0517 -1.6206 4.0351
C -2.3261 -0.9248 2.5060
C 2.0429 0.5100 0.1028
H -3.1855 -2.7131 2.1391
H 1.9554 -1.0562 -2.3225
N 1.1058 0.1969 -0.9814
H 0.3779 -2.8528 2.8494
C 2.1672 2.3602 -1.3670
S 0.0127 0.3552 2.0126
C 1.2984 1.2598 -2.0473
H -1.2242 1.7794 -0.8230
C 2.1399 2.0330 0.1222
H -2.3410 -0.2182 3.3408
N -2.8488 -2.2129 2.9528
C -0.7915 2.4618 -1.5690
B 2.1193 0.5651 -3.2307
H 3.1928 2.3064 -1.7360
H 3.0246 0.1067 -0.1744
O 2.5728 1.3020 -4.2802
H -1.1624 -2.9901 0.8775
C -0.9849 -1.9242 0.7299
H 2.3865 0.1297 2.1838
C -3.0748 -0.3631 1.3155
C -0.8745 -1.2224 2.0873
S -2.3947 -1.1964 -0.1602
H 3.0717 0.7627 -4.8978
H -1.1115 0.0075 -2.7040

CN(C)[C@@]1(B(O)O)CC[C@@H](CS[C@]23CCN[C@H]2CSC3)N1, C13H26BN3O2S2

Rotational constants (GHz): 0.615, 0.106, 0.099

47
CN(C)[C@@]1(B(O)O)CC[C@@H](CS[C@]23CCN[C@H]2CSC3)N1
C 1.3898 -0.7258 -2.9094
H 3.9792 -3.1724 -0.8760
H -0.1147 2.2227 2.5966
H -3.7531 2.8623 3.5515
C -2.0567 1.7523 1.7096
H -3.6561 4.7649 1.8996
H -0.5188 -0.9245 -1.8848
H -4.7538 0.3016 2.7870
H 2.5560 -3.1935 0.1840
H -0.5283 -0.5919 0.5300
N -4.1014 2.3114 2.7758
H 1.9238 0.1010 -3.3836
C -1.1705 2.4021 2.7848
C 2.3090 -1.4040 -1.8600
H 1.0996 -1.4178 -3.6970
N 1.8966 -0.7957 -0.5811
H -2.5077 4.3804 0.6003
H -1.9479 -0.1739 2.7512
H 2.8937 -4.5625 -0.8960
H 1.3917 1.2377 -0.9598
S -1.2426 1.6747 0.0950
H 0.3169 -3.0168 -0.8181
H 5.3027 0.1321 -2.1628
C -3.8696 0.8797 3.0524
H 2.6949 -0.4314 -0.0807
H -3.8638 2.4051 0.6942
C -2.8576 4.0941 1.5898
C 0.9080 0.2646 -0.8071
O 4.4384 -1.8923 -3.1897
C -3.3031 2.6490 1.6007
H -3.6928 0.7351 4.1172
H 3.8653 -2.6500 -3.3636
S -1.4851 4.1991 2.7834
C 0.7789 -3.3382 -1.7603
H -0.2729 0.6710 -2.5968
C -2.6608 0.4316 2.1928
H 0.1765 -2.9799 -2.5911
C 2.9350 -3.4783 -0.8043
H -1.4155 2.0057 3.7708
B 3.8082 -1.0959 -2.2878
C 0.2270 -0.1585 -2.1012
H -2.9943 -0.1477 1.3324
C -0.0271 0.3660 0.3868
H 0.7759 -4.4268 -1.7903
H 0.5456 0.5986 1.2861
O 4.4268 0.0102 -1.7898
N 2.1546 -2.8750 -1.8807

CN(C)[C@@]1(B(O)O)CC[C@H](CS[C@@]23CCN[C@@H]2CSC3)N1, C13H26BN3O2S2

Rotational constants (GHz): 0.533, 0.138, 0.123

47
CN(C)[C@@]1(B(O)O)CC[C@H](CS[C@@]23CCN[C@@H]2CSC3)N1
N 1.3762 -3.9099 0.4740
H -1.1354 4.2553 2.5486
C 1.5347 -1.7851 -0.9490
H 3.2878 -3.5257 1.2667
H 3.3029 -3.9513 -0.4525
B 1.5578 -1.7838 1.7130
H -1.0223 4.8966 -1.2772
C -3.0107 4.1067 -0.8237
H 1.2077 -3.3905 2.6522
H 2.9930 -5.1917 0.7680
N -0.4083 -2.3166 0.3129
H 2.2475 -2.4062 -1.4886
H -0.8307 -2.1671 1.2195
H -1.4754 0.1219 0.7524
C 0.5789 3.0776 -0.3405
C 2.8116 -4.1492 0.5096
H 2.1522 -0.1740 2.6198
O 1.4521 -2.4820 2.8763
H 1.0392 3.5196 -1.2220
H -1.7974 -1.5491 -1.0522
C -0.9179 2.8810 -0.5406
H -1.5941 2.2108 1.4474
C -0.7951 0.0969 -0.1009
H -3.5107 2.4824 0.2968
N -3.0471 3.3667 0.4582
H 2.0359 -0.8454 -0.7198
C 1.0662 -2.4649 0.3588
C -0.7952 -1.3203 -0.6821
H 0.2035 0.3520 0.2516
H 1.1961 -4.5203 -1.5611
H -3.2552 5.1542 -0.6543
H -0.0022 -2.4133 -2.3448
C -1.6603 3.0809 0.7956
H -3.7606 3.6987 -1.4979
H -1.4211 5.2075 1.0904
S 0.7783 4.1956 1.0949
H -0.2963 -4.5558 -0.5919
H 0.9631 -5.7774 -0.3385
H -1.5741 3.7127 -2.4566
H 1.0862 2.1424 -0.1168
S -1.3302 1.3019 -1.3407
C -0.9970 4.2798 1.4712
H 0.3434 -0.6821 -2.4319
C 0.7746 -4.7292 -0.5668
C 0.2612 -1.5329 -1.7593
O 1.9697 -0.4856 1.7298
C -1.5824 3.9685 -1.3977

C#CCC#CCCN, C7H9N

Rotational constants (GHz): 3.575, 0.970, 0.787

17
C#CCC#CCCN
H 2.7770 -0.4937 -0.6240
H -1.3941 -2.7866 0.7109
C -1.5686 -2.0253 -0.0506
C 1.8898 0.1377 -0.7033
H -0.0130 1.6966 0.4584
C -0.3301 -1.2813 -0.2967
H 2.8862 1.8435 0.1403
H 0.7733 2.6549 -0.5891
C 0.6888 -0.6713 -0.5056
H 2.0493 0.8497 1.3195
C -3.5683 -0.4431 0.7396
H -4.3619 0.1877 1.0544
H 1.8812 0.5550 -1.7126
N 0.8512 2.2047 0.3139
H -1.8660 -2.5517 -0.9587
C 1.9714 1.2792 0.3209
C -2.6664 -1.1561 0.3824

CN1C[C@@H](N(C)C)CC1=O, C7H14N2O

Rotational constants (GHz): 2.700, 0.846, 0.666

24
CN1C[C@@H](N(C)C)CC1=O
H -1.8443 -1.4913 1.1255
C 1.3538 1.6749 -0.2404
C 0.1310 -0.3989 -0.2708
H 1.5298 1.6495 2.9945
H 0.2974 2.7977 2.4386
H 0.9008 -1.1737 -0.1115
H -0.8994 -2.7874 0.3615
H -0.1081 1.1990 -1.7046
O 2.1117 2.5762 -0.5394
C -1.6131 -1.9694 0.1758
H 1.9659 2.9387 1.8497
N -1.0957 -0.9941 -0.7701
H -0.5337 -0.9110 -2.7879
C 0.7016 0.6829 -1.1840
H -1.0951 0.7566 1.0977
H -2.5322 -2.3996 -0.2169
H -0.1145 -2.4396 -1.9873
C -0.0810 0.3427 1.0570
H 0.0694 -0.2948 1.9290
C -0.8682 -1.6392 -2.0531
H -1.8011 -2.0752 -2.4050
N 0.9175 1.3864 1.0169
H 1.4188 0.3302 -1.9195
C 1.1886 2.2393 2.1442

COC(=O)C[C@@H](CC(C)=O)N=O, C7H11NO4

Rotational constants (GHz): 1.140, 0.748, 0.548

23
COC(=O)C[C@@H](CC(C)=O)N=O
H 0.2540 -0.8996 3.8377
C -1.0177 0.0984 1.0703
N -0.0911 2.8548 -1.3038
O 0.7286 3.7168 -1.1071
C 0.9696 -0.7610 -0.9884
C 0.2958 0.4792 -1.5524
O 1.6729 -0.7092 -0.0034
H 1.3872 -2.8156 -1.3894
O -0.4363 0.1564 2.2675
H 0.9186 0.8127 -2.3888
O -1.4371 -0.9175 0.5687
H -1.9503 1.5025 -0.2042
H -1.1848 -1.6151 3.0554
H -0.6751 0.2115 -1.9697
C 0.1686 1.6010 -0.5324
H 1.0922 1.7181 0.0324
C -0.2324 -1.1179 2.8946
C -1.0417 1.4417 0.3931
H -0.3193 -2.3327 -1.5398
H -1.0386 2.2361 1.1361
C 0.7131 -2.0380 -1.7341
H 0.4043 -1.7344 2.2657
H 0.8195 -1.8880 -2.8082